Computed conformers of OC(O)(CS)C(F)(F)F (isolated molecules, atoms numbered as in the SMILES, hydrogens last, from a machine-learned potential, ±0.1 kcal/mol):

{"conformer": "1", "shape": "H10-O1-C2-O3 46°; O1-C2-O3-H11 79°; O1-C2-C4-S5 -72°; C2-C4-S5-H14 66°; O1-C2-C6-F7 59°", "relative_energy_kcal_per_mol": 0.00}
{"conformer": "2", "shape": "H10-O1-C2-O3 45°; O1-C2-O3-H11 74°; O1-C2-C4-S5 -74°; C2-C4-S5-H14 -103°; O1-C2-C6-F7 57°", "relative_energy_kcal_per_mol": 1.72}
{"conformer": "3", "shape": "H10-O1-C2-O3 -154°; O1-C2-O3-H11 -51°; O1-C2-C4-S5 43°; C2-C4-S5-H14 73°; O1-C2-C6-F7 -177°", "relative_energy_kcal_per_mol": 2.57}